**Bond lengths and angles (calculated, isolated molecules, atoms numbered as in the SMILES, hydrogens last)**

**OB(O)[C@@H]1C[C@@H]1c1ccccc1**

bond: length (Å)
- O1-B2: 1.364
- B2-O3: 1.366
- B2-C4: 1.558
- C4-C5: 1.523
- C5-C6: 1.487
- C6-C7: 1.491
- C7:C8: 1.399
- C8:C9: 1.387
- C9:C10: 1.393
- C10:C11: 1.388
- C11:C12: 1.394
- C6-C4: 1.524
- C12:C7: 1.395

angle: value (degrees)
- O1-B2-O3: 117.4
- O1-B2-C4: 117.3
- O3-B2-C4: 125.3
- B2-C4-C5: 118.9
- B2-C4-C6: 123.5
- C5-C4-C6: 58.4
- C4-C5-C6: 60.8
- C5-C6-C7: 121.8
- C5-C6-C4: 60.7
- C7-C6-C4: 121.2
- C6-C7-C8: 119.5
- C6-C7-C12: 122.0
- C8-C7-C12: 118.5
- C7-C8-C9: 120.9

**OB(O)[C@@H]1C[C@H]1c1ccccc1**

bond: length (Å)
- O1-B2: 1.370
- B2-O3: 1.364
- B2-C4: 1.548
- C4-C5: 1.523
- C5-C6: 1.485
- C6-C7: 1.491
- C7:C8: 1.396
- C8:C9: 1.390
- C9:C10: 1.391
- C10:C11: 1.390
- C11:C12: 1.391
- C6-C4: 1.524
- C12:C7: 1.394

angle: value (degrees)
- O1-B2-O3: 117.6
- O1-B2-C4: 123.9
- O3-B2-C4: 118.5
- B2-C4-C5: 118.8
- B2-C4-C6: 118.6
- C5-C4-C6: 58.3
- C4-C5-C6: 60.8
- C5-C6-C7: 120.5
- C5-C6-C4: 60.8
- C7-C6-C4: 119.2
- C6-C7-C8: 120.4
- C6-C7-C12: 120.9
- C8-C7-C12: 118.7
- C7-C8-C9: 120.8

**O[C@@H]1C[C@H]1C(F)(F)F**

bond: length (Å)
- O1-C2: 1.394
- C2-C3: 1.498
- C3-C4: 1.508
- C4-C5: 1.487
- C5-F6: 1.342
- C5-F7: 1.338
- C5-F8: 1.339
- C4-C2: 1.488

angle: value (degrees)
- O1-C2-C3: 119.2
- O1-C2-C4: 114.6
- C3-C2-C4: 60.7
- C2-C3-C4: 59.3
- C3-C4-C5: 119.4
- C3-C4-C2: 60.0
- C5-C4-C2: 119.6
- C4-C5-F6: 112.0
- C4-C5-F7: 111.8
- C4-C5-F8: 111.7
- F6-C5-F7: 107.1
- F6-C5-F8: 107.0
- F7-C5-F8: 106.9

**O[C@@H]1C[C@@H]1C1CC1**

bond: length (Å)
- O1-C2: 1.399
- C2-C3: 1.492
- C3-C4: 1.511
- C4-C5: 1.488
- C5-C6: 1.501
- C6-C7: 1.505
- C4-C2: 1.503
- C7-C5: 1.505

angle: value (degrees)
- O1-C2-C3: 116.0
- O1-C2-C4: 118.9
- C3-C2-C4: 60.6
- C2-C3-C4: 60.1
- C3-C4-C5: 120.1
- C3-C4-C2: 59.3
- C5-C4-C2: 119.7
- C4-C5-C6: 119.3
- C4-C5-C7: 118.9
- C6-C5-C7: 60.1
- C5-C6-C7: 60.1
- C6-C7-C5: 59.8

**O[C@@H]1C[C@H]1CCl**

bond: length (Å)
- O1-C2: 1.395
- C2-C3: 1.488
- C3-C4: 1.515
- C4-C5: 1.490
- C5-Cl6: 1.796
- C4-C2: 1.496

angle: value (degrees)
- O1-C2-C3: 115.8
- O1-C2-C4: 119.1
- C3-C2-C4: 61.0
- C2-C3-C4: 59.8
- C3-C4-C5: 118.7
- C3-C4-C2: 59.2
- C5-C4-C2: 119.1
- C4-C5-Cl6: 111.0

**O[C@@H]1C[C@@H]1[SiH3]**

bond: length (Å)
- O1-C2: 1.401
- C2-C3: 1.491
- C3-C4: 1.526
- C4-Si5: 1.856
- C4-C2: 1.494

angle: value (degrees)
- O1-C2-C3: 119.1
- O1-C2-C4: 115.4
- C3-C2-C4: 61.5
- C2-C3-C4: 59.3
- C3-C4-Si5: 119.3
- C3-C4-C2: 59.1
- Si5-C4-C2: 119.7